Geometry (calculated, isolated molecules, Å, at the energy minimum)

O[C@H](Cl)CF, C2H4ClFO

Rotational constants (GHz): 5.593, 3.031, 2.398

9
C2H4ClFO
H -0.074 -1.160 -1.127
H -1.254 -0.314 1.259
C 0.286 0.805 -0.339
O -1.250 -0.852 0.460
H 1.294 0.949 -0.719
H -0.450 1.255 -1.005
C -0.038 -0.661 -0.164
F 0.180 1.431 0.890
Cl 1.306 -1.453 0.746

CC(C)COC(=O)[C@H](N)C=O, C7H13NO3

Rotational constants (GHz): 2.539, 0.498, 0.480

24
C7H13NO3
O -4.492 0.441 -0.102
H 3.020 0.353 1.591
N -3.096 -1.612 1.082
H 3.336 0.939 -1.462
H 2.436 1.810 0.791
H -2.658 -2.342 0.535
H -2.887 1.657 -0.003
H -2.068 0.113 1.735
H -4.061 -1.538 0.782
C 0.685 0.549 -0.950
C 1.868 -0.027 -0.196
C -1.203 -0.544 -0.061
H 1.324 0.814 1.732
H 0.472 -0.031 -1.846
C 3.067 -0.068 -1.137
C -2.432 -0.367 0.816
C -3.343 0.671 0.174
H 2.859 -0.667 -2.023
H 3.933 -0.496 -0.635
C 2.176 0.783 1.055
H 1.611 -1.049 0.089
O -0.911 -1.572 -0.613
H 0.869 1.588 -1.218
O -0.507 0.595 -0.135

COC(=O)C[C@H](Br)c1cccs1, C8H9BrO2S

Rotational constants (GHz): 1.035, 0.349, 0.305

21
C8H9BrO2S
O 1.334 0.302 -2.775
H -2.419 -1.266 4.223
Br 1.451 1.665 1.042
C 1.462 1.130 -3.939
C 0.293 -0.226 -0.731
H 1.729 2.142 -3.649
C -1.638 -1.212 3.481
H -0.873 1.231 0.330
C -0.622 -2.119 3.389
C 0.398 0.709 -1.910
H 1.220 -0.783 -0.611
S 0.451 -1.747 2.108
H -0.444 -2.985 4.004
H 2.250 0.678 -4.530
H -0.502 -0.942 -0.955
C -0.461 -0.354 1.669
O -0.295 1.679 -2.073
H 0.527 1.150 -4.491
H -2.240 0.622 2.389
C -1.543 -0.196 2.492
C -0.078 0.521 0.536